Calculated conformers (isolated molecules, atoms numbered as in the SMILES, hydrogens last, machine-learned potential, ±0.4 kJ/mol)

COC(=O)[C@H]1C[C@H]2CCN[C@H]2N1:

conformer,shape,ΔE (kJ/mol)
1,C1-O2-C3-O4 -6°; O2-C3-C5-C6 -164°,0.00
2,C1-O2-C3-O4 3°; O2-C3-C5-C6 19°,4.14
3,C1-O2-C3-O4 1°; O2-C3-C5-C6 75°; hydrogen bond N12-H···O4 2.25 Å,12.15

COC(=O)[C@H]1C[C@H]2CCN[C@@H]2N1:

conformer,shape,ΔE (kJ/mol)
1,C1-O2-C3-O4 0°; O2-C3-C5-C6 65°; hydrogen bond N12-H···O4 2.27 Å,0.00
2,C1-O2-C3-O4 0°; O2-C3-C5-C6 67°,4.59
3,C1-O2-C3-O4 0°; O2-C3-C5-C6 -102°,7.42
4,C1-O2-C3-O4 -3°; O2-C3-C5-C6 151°,8.97
5,C1-O2-C3-O4 2°; O2-C3-C5-C6 -75°,11.64

COC(=O)[C@H]1C[C@@H]2CCN[C@@H]2N1:

conformer,shape,ΔE (kJ/mol)
1,C1-O2-C3-O4 0°; O2-C3-C5-C6 63°,0.00
2,C1-O2-C3-O4 1°; O2-C3-C5-C6 82°,0.43
3,C1-O2-C3-O4 1°; O2-C3-C5-C6 89°,4.16
4,C1-O2-C3-O4 0°; O2-C3-C5-C6 -145°,5.12

COC(=O)[C@H]1C[C@H]2CNCC[C@H]2C[C@@H]1O:

conformer,shape,ΔE (kJ/mol)
1,C1-O2-C3-O4 -1°; O2-C3-C5-C6 145°; C13-C14-O15-H34 173°,0.00
2,C1-O2-C3-O4 0°; O2-C3-C5-C6 -81°; C13-C14-O15-H34 58°,3.15
3,C1-O2-C3-O4 2°; O2-C3-C5-C6 -74°; C13-C14-O15-H34 63°,3.55
4,C1-O2-C3-O4 -1°; O2-C3-C5-C6 32°; C13-C14-O15-H34 176°; hydrogen bond O15-H···O4 2.22 Å,4.27
5,C1-O2-C3-O4 -1°; O2-C3-C5-C6 177°; C13-C14-O15-H34 -174°,4.92

COC(=O)[C@H]1C[C@@H]2CNCC[C@H]2C[C@H]1O:

conformer,shape,ΔE (kJ/mol)
1,C1-O2-C3-O4 -1°; O2-C3-C5-C6 45°; C13-C14-O15-H34 67°; C3 on C5 axial; C8 on C7 equatorial; C11 on C12 equatorial; O15 on C14 equatorial; C6 on C7 equatorial; C13 on C12 equatorial; hydrogen bond O15-H···O4 2.03 Å,0.00
2,C1-O2-C3-O4 0°; O2-C3-C5-C6 -163°; C13-C14-O15-H34 76°; C3 on C5 axial; C8 on C7 equatorial; C11 on C12 equatorial; O15 on C14 equatorial; C6 on C7 equatorial; C13 on C12 equatorial,7.46
3,C1-O2-C3-O4 0°; O2-C3-C5-C6 -156°; C13-C14-O15-H34 73°; C3 on C5 axial; C8 on C7 equatorial; C11 on C12 equatorial; O15 on C14 equatorial; C6 on C7 equatorial; C13 on C12 equatorial,7.63
4,C1-O2-C3-O4 -3°; O2-C3-C5-C6 144°; C13-C14-O15-H34 164°; C3 on C5 axial; C8 on C7 equatorial; C11 on C12 equatorial; O15 on C14 equatorial; C6 on C7 equatorial; C13 on C12 equatorial,11.09
5,C1-O2-C3-O4 1°; O2-C3-C5-C6 78°; C13-C14-O15-H34 180°; hydrogen bond O15-H···O4 2.09 Å,17.10

COC(=O)[C@H]1C[C@@H]2CNCC[C@H]2C[C@@H]1O:

conformer,shape,ΔE (kJ/mol)
1,C1-O2-C3-O4 0°; O2-C3-C5-C6 53°; C13-C14-O15-H34 -50°; C3 on C5 axial; C8 on C7 equatorial; C11 on C12 equatorial; O15 on C14 axial; C6 on C7 equatorial; C13 on C12 equatorial,0.00
2,C1-O2-C3-O4 0°; O2-C3-C5-C6 67°; C13-C14-O15-H34 174°; hydrogen bond O15-H···O4 2.13 Å,5.08
3,C1-O2-C3-O4 0°; O2-C3-C5-C6 64°; C13-C14-O15-H34 174°; hydrogen bond O15-H···O4 2.10 Å,7.75
4,C1-O2-C3-O4 -1°; O2-C3-C5-C6 -100°; C13-C14-O15-H34 171°,16.59